Reaction enthalpies from bond strengths, calculated (isolated molecules, 298.15 K, bond dissociation enthalpies in kcal/mol, machine-learned potential, ±0.6 kcal/mol):

COC(=O)c1ncccc1Br + chlorine, ClCl → Clc1ncccc1Br + COC(=O)Cl; broken C-C in COC(=O)c1ncccc1Br 96.7, Cl-Cl in chlorine, ClCl 57.8; formed C-Cl in Clc1ncccc1Br 91.9, C-Cl in COC(=O)Cl 86.0; ΔH 154.5 - 177.9 = -23.4 kcal/mol